Computed bond lengths and angles (isolated molecules, atoms numbered as in the SMILES, hydrogens last)

C#CCC[C@@H](CC=O)C(=O)OC

bond: length (Å)
C1#C2: 1.205
C2-C3: 1.462
C3-C4: 1.531
C4-C5: 1.532
C5-C6: 1.519
C6-C7: 1.502
C7=O8: 1.207
C5-C9: 1.512
C9=O10: 1.207
C9-O11: 1.337
O11-C12: 1.432

angle: value (degrees)
C1-C2-C3: 178.3
C2-C3-C4: 112.3
C3-C4-C5: 113.9
C4-C5-C6: 110.2
C4-C5-C9: 109.3
C6-C5-C9: 109.3
C5-C6-C7: 113.4
C6-C7-O8: 123.9
C5-C9-O10: 124.1
C5-C9-O11: 112.1
O10-C9-O11: 123.8
C9-O11-C12: 114.5

C[C@@H](Cc1ccncc1)OC(=O)CCl

bond: length (Å)
C1-C2: 1.509
C2-C3: 1.527
C3-C4: 1.502
C4:C5: 1.391
C5:C6: 1.391
C6:N7: 1.334
N7:C8: 1.337
C8:C9: 1.388
C2-O10: 1.448
O10-C11: 1.335
C11=O12: 1.204
C11-C13: 1.509
C13-Cl14: 1.779
C9:C4: 1.394

angle: value (degrees)
C1-C2-C3: 113.4
C1-C2-O10: 106.3
C3-C2-O10: 108.8
C2-C3-C4: 111.0
C3-C4-C5: 122.3
C3-C4-C9: 120.5
C5-C4-C9: 117.2
C4-C5-C6: 119.3
C5-C6-N7: 123.8
C6-N7-C8: 116.6
N7-C8-C9: 123.9
C8-C9-C4: 119.2
C2-O10-C11: 115.8
O10-C11-O12: 125.2